# Computed reaction energies (isolated molecules, 298.15 K, ±3 kJ/mol)

reaction: type; reaction enthalpy (kJ/mol)
- C=Cc1cc2ccc(Cl)cc2o1 + C → C=C + Cc1cc2ccc(Cl)cc2o1: exchange of groups with methane; 30.0